## Bonds broken and formed (calculated, isolated molecules, 298.15 K, bond dissociation enthalpies in kJ/mol, ±1.9 kJ/mol)

Clc1ncno1 + OO -> Oc1noc(Cl)n1 + O: ΔH -293 kJ/mol
  broken: C-H in Clc1ncno1 498, O-O in OO 210
  formed: C-O in Oc1noc(Cl)n1 505, H-O in O 496